Geometry, calculated (isolated molecules, Å, at the energy minimum)

27
C9H15NO2
O 0.412 -2.926 -0.055
H -1.906 -1.374 1.798
C -1.030 2.154 0.103
C 0.515 -0.511 -0.507
C -0.503 -0.245 0.609
H 2.444 0.424 -0.014
C -0.383 -2.719 1.095
H 1.887 -2.058 -1.121
H -0.646 1.793 -1.973
H -0.032 -0.580 -1.449
H -0.448 2.485 0.977
H 1.883 2.735 -0.573
H -0.245 3.428 -1.453
H 0.267 -2.580 1.970
N -1.478 0.771 0.222
C -1.288 -1.519 0.907
C 1.262 -1.822 -0.261
C 1.552 0.582 -0.616
H -0.962 -3.628 1.240
H 0.057 0.049 1.515
H -1.929 2.770 0.063
C -0.210 2.377 -1.164
H -1.955 -1.709 0.064
C 1.220 1.963 -0.951
H -2.244 0.734 0.881
O 1.842 1.110 -1.918
H 1.919 -1.703 0.614

Structure: C1C[C@@H]2O[C@@H]2[C@H]2COCC[C@@H]2N1

23
C8H13NO
C -0.447 -0.770 -0.685
H -0.252 -0.821 2.621
C -0.164 1.506 -1.372
C -1.615 1.332 -0.931
H -0.055 2.040 -2.313
C 0.010 -0.409 1.647
C 0.254 -1.424 0.517
H -0.117 -2.436 0.668
H 0.387 2.055 -0.609
C 1.774 -1.202 0.668
C -1.518 0.119 -0.029
O -0.985 0.514 1.237
H -2.025 2.195 -0.410
H -0.893 -1.533 -1.322
H 0.352 -0.147 -2.458
N 0.383 0.143 -1.493
C 1.481 0.050 1.530
H -2.253 1.097 -1.786
H 2.238 -2.002 1.241
H 1.555 0.970 0.956
H -2.469 -0.398 0.117
H 2.035 0.156 2.460
H 2.323 -1.035 -0.254

Structure: C1C[C@@H]2O[C@@H]3CC[C@@H]3[C@@H]2N1

23
C8H13NO
H 0.091 0.473 -1.078
H 1.183 -1.616 -2.023
H 1.648 -2.839 -0.831
C -0.360 0.680 0.972
H -1.419 2.531 1.501
O 1.020 0.631 1.281
C 2.381 -0.840 -0.266
C 1.379 -1.793 -0.967
C 1.398 -0.707 0.914
C -1.067 1.970 0.639
H -0.931 0.141 1.739
H -2.167 -0.212 -1.505
H -0.410 2.608 0.049
N -1.915 -0.002 -0.550
H -2.363 2.027 -1.127
H 1.680 -1.270 1.803
C 0.280 -1.348 0.024
C -0.486 -0.085 -0.321
C -2.246 1.423 -0.225
H 3.369 -1.237 -0.044
H 2.485 0.115 -0.778
H -0.362 -2.106 0.468
H -3.186 1.455 0.322

Structure: C1C[C@@H]2O[C@@H]3CC[C@@H]3[C@H]2N1

23
C8H13NO
C -0.352 1.149 0.948
H -1.070 -0.328 2.869
C 0.359 1.270 2.308
H 0.615 -0.886 3.028
H 1.069 -0.328 0.678
H 1.222 -1.609 -2.814
H -0.506 0.026 -3.221
O -0.076 1.623 -0.353
C -0.702 0.587 -1.157
H 0.796 1.079 -2.637
H -1.784 -1.054 -0.091
H 1.776 -0.746 -1.372
H 1.439 1.351 2.203
H -1.705 0.927 -1.417
C 0.893 -1.013 -1.965
H 0.264 -2.515 -0.683
N -0.124 -1.737 -1.199
C 0.143 0.249 -2.376
C 0.002 -0.297 0.919
H -0.013 1.997 3.024
H -1.429 1.258 1.147
C -0.757 -0.764 -0.312
C -0.059 -0.240 2.475

Structure: C1C[C@@H]2O[C@@H]3CC[C@H]3[C@@H]2N1